Computed electron affinities of radicals (isolated molecules, 298.15 K, ±2 kJ/mol)

radical,anion,electron affinity (kJ/mol)
CC(=O)N(C)[CH]C(N)=O,CC(=O)N(C)[CH-]C(N)=O,173
C=CC[C](C#N)P(C)C,C=CC[C-](C#N)P(C)C,190
C=C([N]C)c1ccns1,C=C([N-]C)c1ccns1,192
[CH2]C(=O)N(C)CC(N)=O,[CH2-]C(=O)N(C)CC(N)=O,204
CC(=O)N(C)CC([NH])=O,CC(=O)N(C)CC([NH-])=O,322